# Reaction energies, computed (isolated molecules, 298.15 K, ±0.4 to 0.8 kcal/mol)

| reaction | type | reaction enthalpy (kcal/mol) |
| --- | --- | --- |
| CC(=O)OCN(C)[N+](=O)[O-] + ClCl -> CN(COC(=O)CCl)[N+](=O)[O-] + Cl | chlorination of a saturated carbon | -22.5 |
| CC(=O)OCN(C)[N+](=O)[O-] + ClCl -> CC(=O)OCN(CCl)[N+](=O)[O-] + Cl | chlorination of a saturated carbon | -25.2 |
| CC(=O)OCN(C)[N+](=O)[O-] + C -> CC + CN(COC=O)[N+](=O)[O-] | exchange of groups with methane | 10.6 |
| CC(=O)OCN(C)[N+](=O)[O-] + O -> CC(=O)O + CN(CO)[N+](=O)[O-] | hydrolysis of the C(=O)-O bond | 0.8 |
| C#Cc1cc(N(C)C)cc(F)n1 + [H][H] -> C=Cc1cc(N(C)C)cc(F)n1 | hydrogenation of the C#C bond to C=C | -44.6 |
| C#Cc1cc(N(C)C)cc(F)n1 + ClCl -> C#Cc1nc(F)cc(N(C)C)c1Cl + Cl | chlorination of the aromatic ring | -23.0 |
| C#Cc1cc(N(C)C)cc(F)n1 + O[N+](=O)[O-] -> C#Cc1cc(N(C)C)c([N+](=O)[O-])c(F)n1 + O | nitration of the aromatic ring with nitric acid | -18.7 |
| C#Cc1cc(N(C)C)cc(F)n1 + O[N+](=O)[O-] -> C#Cc1nc(F)cc(N(C)C)c1[N+](=O)[O-] + O | nitration of the aromatic ring with nitric acid | -19.8 |
| C#Cc1cc(N(C)C)cc(F)n1 + ClCl -> C#Cc1cc(N(C)C)c(Cl)c(F)n1 + Cl | chlorination of the aromatic ring | -22.2 |
| C#Cc1cc(N(C)C)cc(F)n1 + ClCl -> C#Cc1cc(N(C)CCl)cc(F)n1 + Cl | chlorination of a saturated carbon | -31.3 |
| C#Cc1cc(N(C)C)cc(F)n1 + C -> C#C + Cc1cc(N(C)C)cc(F)n1 | exchange of groups with methane | 4.4 |
| C=CC(NC(C)=O)OC=CC(F)F + O -> C=CC(N)OC=CC(F)F + CC(=O)O | hydrolysis of the C(=O)-N bond | 3.9 |
| C=CC(NC(C)=O)OC=CC(F)F + Br -> CC(=O)NC(OC=CC(F)F)C(C)Br | addition of hydrogen bromide to the C=C bond | -20.8 |
| C=CC(NC(C)=O)OC=CC(F)F + O -> C=CC(NC(C)=O)OC(O)CC(F)F | addition of water to the C=C bond | -16.7 |
| C=CC(NC(C)=O)OC=CC(F)F + C -> C=C + CC(=O)NC(C)OC=CC(F)F | exchange of groups with methane | 3.4 |
| C=CC(NC(C)=O)OC=CC(F)F + [H][H] -> C=CC(NC(C)=O)OCCC(F)F | hydrogenation of the C=C bond | -28.3 |
| C=CC(NC(C)=O)OC=CC(F)F + C -> C=CC + CC(=O)NCOC=CC(F)F | exchange of groups with methane | 5.3 |
| C=CC(NC(C)=O)OC=CC(F)F + Br -> CC(=O)NC(CCBr)OC=CC(F)F | addition of hydrogen bromide to the C=C bond | -18.6 |
| C=CC(NC(C)=O)OC=CC(F)F + BrBr -> C=CC(NC(C)=O)OC(Br)C(Br)C(F)F | addition of bromine to the C=C bond | -23.6 |
| OCOCBr + Cl -> OCOCCl + Br | exchange of bromine for chlorine | 1.7 |
| OCOCBr + ClCl -> OC(Cl)OCBr + Cl | chlorination of a saturated carbon | -32.3 |
| OCOCBr + N -> NCOCO + Br | exchange of bromine for amino | 0.9 |
| OCOCBr -> O=COCBr + [H][H] | loss of hydrogen from the alcohol | 9.1 |
| OCOCBr + ClCl -> OCOC(Cl)Br + Cl | chlorination of a saturated carbon | -26.6 |
| CC1CC(N(C)C)CO1 + ClCl -> CN(C)C1COC(C)(Cl)C1 + Cl | chlorination of a saturated carbon | -36.7 |
| CC1CC(N(C)C)CO1 + ClCl -> CC1CC(Cl)(N(C)C)CO1 + Cl | chlorination of a saturated carbon | -36.5 |
| CC(=O)CC=C(C)c1ccc(F)cc1 + C#N -> CC(=CCC(C)(O)C#N)c1ccc(F)cc1 | addition of hydrogen cyanide to the carbonyl group | -12.1 |
| CC(=O)CC=C(C)c1ccc(F)cc1 + CN -> CN=C(C)CC=C(C)c1ccc(F)cc1 + O | imine formation with methylamine | 0.2 |
| CC(=O)CC=C(C)c1ccc(F)cc1 + C -> CC=CCC(C)=O + Cc1ccc(F)cc1 | exchange of groups with methane | 6.4 |
| CC(=O)CC=C(C)c1ccc(F)cc1 + [H][H] -> CC(=O)CCC(C)c1ccc(F)cc1 | hydrogenation of the C=C bond | -27.4 |
| CC(=O)CC=C(C)c1ccc(F)cc1 + Cl -> CC(=O)CCC(C)(Cl)c1ccc(F)cc1 | addition of hydrogen chloride to the C=C bond | -13.9 |
| CC(=O)CC=C(C)c1ccc(F)cc1 + ClCl -> CC(=O)CC=C(C)c1ccc(F)cc1Cl + Cl | chlorination of the aromatic ring | -27.1 |
| CC(=O)CC=C(C)c1ccc(F)cc1 + ClCl -> CC(=O)CC=C(CCl)c1ccc(F)cc1 + Cl | chlorination of a saturated carbon | -27.3 |
| CC(=O)CC=C(C)c1ccc(F)cc1 + NO -> CC(=CCC(C)=NO)c1ccc(F)cc1 + O | oxime formation | -10.2 |